A relaxed molecule: calculated positions (Å); atoms in no particular order

{"atoms": ["C", "O", "H", "C", "C", "S", "H", "N", "H", "H", "H", "H", "H", "O", "C"],
 "positions": [[-1.433, 1.129, -1.255], [-0.808, -0.962, 1.064], [0.134, 0.246, -2.4], [-0.382, 0.055, -1.467], [0.324, -0.562, 0.797], [-1.635, 2.365, -2.29], [1.156, -0.22, 2.713], [0.603, -0.001, -0.396], [-1.871, 0.171, 0.322], [1.627, -1.742, 1.968], [2.377, -0.23, 1.419], [-0.882, -0.915, -1.52], [1.514, 0.385, -0.559], [-2.18, 0.964, -0.174], [1.455, -0.684, 1.777]]}

SMILES: CC(=O)NCC(O)=S